**Computed conformers (gas phase, atoms numbered as in the SMILES, hydrogens last, ±0.004 eV)**

NC[C@@]1(/C=N/O)COCc2cnn(C(F)(F)F)c21

| conformer | shape | ΔE (eV) |
| --- | --- | --- |
| 1 | H19-N1-C2-C3 82°; N1-C2-C3-C4 -62°; C2-C3-C4-N5 0°; C4-N5-O6-H24 179°; N12-N13-C14-F15 24° | 0.000 |
| 2 | H19-N1-C2-C3 152°; N1-C2-C3-C4 -60°; C2-C3-C4-N5 -158°; C4-N5-O6-H24 -177°; N12-N13-C14-F15 42° | 0.003 |
| 3 | H19-N1-C2-C3 -83°; N1-C2-C3-C4 176°; C2-C3-C4-N5 6°; C4-N5-O6-H24 179°; N12-N13-C14-F15 -25° | 0.012 |
| 4 | H19-N1-C2-C3 78°; N1-C2-C3-C4 -69°; C2-C3-C4-N5 -1°; C4-N5-O6-H24 178°; N12-N13-C14-F15 -26° | 0.019 |
| 5 | H19-N1-C2-C3 163°; N1-C2-C3-C4 69°; C2-C3-C4-N5 15°; C4-N5-O6-H24 179°; N12-N13-C14-F15 -166° | 0.030 |

Nc1nc(CO)c[nH]1

| conformer | shape | ΔE (eV) |
| --- | --- | --- |
| 1 | H9-N1-C2-N3 -129°; N3-C4-C5-O6 54°; C4-C5-O6-H13 -44° | 0.000 |
| 2 | H9-N1-C2-N3 -6°; N3-C4-C5-O6 164°; C4-C5-O6-H13 -61° | 0.059 |
| 3 | H9-N1-C2-N3 127°; N3-C4-C5-O6 -179°; C4-C5-O6-H13 -179° | 0.079 |

COC(=O)O[C@@]1(C#N)C[C@@H](F)N[C@@H](OC)S1

| conformer | shape | ΔE (eV) |
| --- | --- | --- |
| 1 | C1-O2-C3-O4 0°; O2-C3-O5-C6 179°; C3-O5-C6-C7 63°; N12-C13-O14-C15 -64° | 0.000 |
| 2 | C1-O2-C3-O4 0°; O2-C3-O5-C6 179°; C3-O5-C6-C7 -56°; N12-C13-O14-C15 -75°; O5 on C6 equatorial; C7 on C6 axial; F11 on C10 equatorial; O14 on C13 equatorial | 0.097 |
| 3 | C1-O2-C3-O4 0°; O2-C3-O5-C6 179°; C3-O5-C6-C7 54°; N12-C13-O14-C15 -76°; O5 on C6 equatorial; C7 on C6 axial; F11 on C10 equatorial; O14 on C13 equatorial | 0.100 |
| 4 | C1-O2-C3-O4 0°; O2-C3-O5-C6 178°; C3-O5-C6-C7 54°; N12-C13-O14-C15 -162°; O5 on C6 equatorial; C7 on C6 axial; F11 on C10 equatorial; O14 on C13 equatorial | 0.126 |
| 5 | C1-O2-C3-O4 1°; O2-C3-O5-C6 179°; C3-O5-C6-C7 -55°; N12-C13-O14-C15 49°; O5 on C6 equatorial; C7 on C6 axial; F11 on C10 equatorial; O14 on C13 equatorial | 0.187 |

COC(=O)O[C@@]1(C#N)C[C@@H](F)N[C@H](OC)S1

| conformer | shape | ΔE (eV) |
| --- | --- | --- |
| 1 | C1-O2-C3-O4 0°; O2-C3-O5-C6 179°; C3-O5-C6-C7 63°; N12-C13-O14-C15 76° | 0.000 |
| 2 | C1-O2-C3-O4 -1°; O2-C3-O5-C6 179°; C3-O5-C6-C7 62°; N12-C13-O14-C15 168° | 0.039 |
| 3 | C1-O2-C3-O4 0°; O2-C3-O5-C6 178°; C3-O5-C6-C7 -57°; N12-C13-O14-C15 172°; O5 on C6 equatorial; C7 on C6 axial; F11 on C10 equatorial; O14 on C13 axial | 0.044 |
| 4 | C1-O2-C3-O4 0°; O2-C3-O5-C6 178°; C3-O5-C6-C7 -55°; N12-C13-O14-C15 78° | 0.088 |
| 5 | C1-O2-C3-O4 0°; O2-C3-O5-C6 -178°; C3-O5-C6-C7 57°; N12-C13-O14-C15 66°; O5 on C6 equatorial; C7 on C6 axial; F11 on C10 equatorial; O14 on C13 axial | 0.108 |

COC(=O)O[C@@]1(C#N)C[C@H](F)N[C@H](OC)S1

| conformer | shape | ΔE (eV) |
| --- | --- | --- |
| 1 | C1-O2-C3-O4 -1°; O2-C3-O5-C6 177°; C3-O5-C6-C7 60°; N12-C13-O14-C15 65° | 0.000 |
| 2 | C1-O2-C3-O4 0°; O2-C3-O5-C6 -177°; C3-O5-C6-C7 58°; N12-C13-O14-C15 171°; O5 on C6 equatorial; C7 on C6 axial; F11 on C10 axial; O14 on C13 axial | 0.075 |
| 3 | C1-O2-C3-O4 1°; O2-C3-O5-C6 -180°; C3-O5-C6-C7 -56°; N12-C13-O14-C15 76°; O5 on C6 axial; C7 on C6 equatorial; F11 on C10 equatorial; O14 on C13 equatorial | 0.095 |
| 4 | C1-O2-C3-O4 1°; O2-C3-O5-C6 180°; C3-O5-C6-C7 -56°; N12-C13-O14-C15 162°; O5 on C6 axial; C7 on C6 equatorial; F11 on C10 equatorial; O14 on C13 equatorial | 0.128 |
| 5 | C1-O2-C3-O4 0°; O2-C3-O5-C6 -174°; C3-O5-C6-C7 172°; N12-C13-O14-C15 78°; O5 on C6 axial; C7 on C6 equatorial; F11 on C10 equatorial; O14 on C13 equatorial | 0.150 |

C=C(C)C[C@@H](Cl)C(=O)O

| conformer | shape | ΔE (eV) |
| --- | --- | --- |
| 1 | C1-C2-C4-C5 117°; C2-C4-C5-Cl6 -178°; C4-C5-C7-O8 116°; C5-C7-O9-H18 178° | 0.000 |
| 2 | C1-C2-C4-C5 -6°; C2-C4-C5-Cl6 176°; C4-C5-C7-O8 134°; C5-C7-O9-H18 -179° | 0.018 |
| 3 | C1-C2-C4-C5 -126°; C2-C4-C5-Cl6 60°; C4-C5-C7-O8 -20°; C5-C7-O9-H18 177° | 0.022 |
| 4 | C1-C2-C4-C5 -125°; C2-C4-C5-Cl6 60°; C4-C5-C7-O8 114°; C5-C7-O9-H18 179° | 0.032 |
| 5 | C1-C2-C4-C5 4°; C2-C4-C5-Cl6 71°; C4-C5-C7-O8 -19°; C5-C7-O9-H18 177° | 0.051 |